## Conformers of CCO[C@]1(C#CN)CNO[C@@H]1C#N (calculated, gas phase, atoms numbered as in the SMILES, hydrogens last, ±0.1 kcal/mol)

| conformer | shape | energy above the lowest (kcal/mol) |
| --- | --- | --- |
| 1 | C1-C2-O3-C4 -167°; C2-O3-C4-C5 -45° | 0.00 |
| 2 | C1-C2-O3-C4 -168°; C2-O3-C4-C5 -50° | 1.33 |
| 3 | C1-C2-O3-C4 -177°; C2-O3-C4-C5 61° | 2.60 |
| 4 | C1-C2-O3-C4 -67°; C2-O3-C4-C5 -36° | 2.87 |